Distorted molecules: computed positions (Å), displacements from the relaxed shape (Å), forces (kcal/mol/Å, ±0.2) and work on the way back, half of force times distance (kcal/mol); atoms in the order of the SMILES, hydrogens last

# CC(=O)CC/C=C/N

atom  x (Å)   y (Å)   z (Å)   dx (Å)  dy (Å)  dz (Å)  Fx (kcal/mol/Å)  Fy (kcal/mol/Å)  Fz (kcal/mol/Å)  work (kcal/mol)
C1    0.573   -2.394  1.863   0.008   -0.002  0.002   -0.5             -7.0             -19.2            0.0
C2    -0.152  -1.124  1.513   -0.020  -0.022  0.005   22.7             24.7             8.0              0.5
O3    -0.144  -0.159  2.269   0.021   0.007   -0.007  -6.3             -19.2            -11.4            0.1
C4    -0.781  -1.061  0.147   0.012   -0.012  0.000   -20.6            -6.5             -1.8             0.1
C5    -1.212  0.317   -0.279  0.010   -0.037  -0.008  -8.7             34.7             49.9             0.9
C6    -0.084  1.255   -0.484  -0.025  -0.018  0.008   49.3             37.2             -49.3            1.1
C7    0.311   1.765   -1.735  0.028   0.028   -0.038  -35.5            -47.7            97.4             3.0
N8    1.439   2.516   -1.933  0.020   0.014   0.053   -23.3            -3.0             -83.0            2.5
H9    1.452   -2.525  1.183   0.020   -0.006  -0.029  -16.3            2.6              13.6             0.4
H10   -0.102  -3.237  1.709   -0.006  0.005   0.021   3.0              -2.3             -2.8             0.0
H11   0.869   -2.382  2.892   -0.016  -0.012  -0.005  7.4              2.1              10.4             0.1
H12   -1.667  -1.716  0.205   -0.011  0.006   0.010   5.6              0.0              -3.0             0.0
H13   -0.132  -1.460  -0.630  -0.020  0.021   -0.042  5.3              -7.5             4.5              0.2
H14   -1.820  0.305   -1.137  -0.013  0.022   0.052   -16.0            -7.8             -29.8            0.8
H15   -1.866  0.785   0.519   0.008   0.025   0.016   13.4             -16.5            -14.2            0.3
H16   0.556   1.533   0.386   0.024   -0.010  0.010   -15.3            -7.2             -14.2            0.2
H17   -0.297  1.483   -2.567  0.008   0.007   0.003   0.4              3.0              -16.2            0.0
H18   1.836   2.921   -1.162  -0.001  0.001   0.007   21.6             24.0             51.1             -0.2
H19   1.252   3.193   -2.673  -0.017  -0.002  0.026   13.7             -3.5             10.0             0.0

Sum of the work: 10.0 kcal/mol. Energy above the relaxed shape: 10.1 kcal/mol

# C=C[C@@H](O/C=C\N)c1ccc(F)cc1

atom  x (Å)   y (Å)   z (Å)   dx (Å)  dy (Å)  dz (Å)  Fx (kcal/mol/Å)  Fy (kcal/mol/Å)  Fz (kcal/mol/Å)  work (kcal/mol)
C1    -1.727  -1.596  -2.353  0.000   0.000   0.000   -45.4            33.7             -51.9            0.0
C2    -0.787  -1.780  -1.506  -0.004  0.097   -0.047  36.2             -119.1           83.5             7.8
C3    0.277   -0.919  -1.006  0.000   0.000   0.000   8.4              24.8             -4.5             0.0
O4    0.088   0.317   -1.679  0.000   0.000   0.000   8.3              11.7             1.2              0.0
C5    1.119   1.208   -1.483  0.000   0.000   0.000   -0.2             1.4              -0.7             0.0
C6    0.854   2.508   -1.356  0.000   0.000   0.000   0.3              0.3              0.0              0.0
N7    -0.431  3.049   -1.431  0.000   0.000   0.000   0.4              1.5              0.3              0.0
C8    0.249   -0.737  0.496   0.000   0.000   0.000   -1.7             -2.3             0.7              0.0
C9    1.319   -1.137  1.287   0.000   0.000   0.000   0.1              0.2              -0.6             0.0
C10   1.293   -0.965  2.669   0.000   0.000   0.000   0.4              0.1              -0.1             0.0
C11   0.178   -0.379  3.233   0.000   0.000   0.000   0.0              0.1              -0.2             0.0
F12   0.140   -0.201  4.563   0.000   0.000   0.000   0.0              0.0              0.1              0.0
C13   -0.906  0.035   2.475   0.000   0.000   0.000   -0.3             0.2              0.4              0.0
C14   -0.863  -0.153  1.102   0.000   0.000   0.000   -0.4             -0.1             -1.2             0.0
H15   -1.772  -0.629  -2.832  0.000   0.000   0.000   -6.3             1.1              -5.5             0.0
H16   -2.465  -2.337  -2.624  0.000   0.000   0.000   3.0              -1.3             2.9              0.0
H17   -0.745  -2.851  -0.985  0.000   0.000   0.000   -0.9             51.1             -24.2            0.0
H18   1.260   -1.325  -1.280  0.000   0.000   0.000   -1.5             -1.7             -0.3             0.0
H19   2.125   0.812   -1.502  0.000   0.000   0.000   0.0              0.0              0.0              0.0
H20   1.670   3.210   -1.274  0.000   0.000   0.000   0.0              -0.1             0.1              0.0
H21   -0.579  3.832   -0.815  0.000   0.000   0.000   0.1              -0.7             -0.5             0.0
H22   -1.148  2.351   -1.317  0.000   0.000   0.000   -0.6             -0.5             0.2              0.0
H23   2.190   -1.584  0.824   0.000   0.000   0.000   -0.1             -0.1             0.0              0.0
H24   2.117   -1.269  3.297   0.000   0.000   0.000   -0.2             0.0              -0.1             0.0
H25   -1.757  0.487   2.962   0.000   0.000   0.000   0.0              0.0              0.1              0.0
H26   -1.701  0.152   0.488   0.000   0.000   0.000   0.4              -0.2             0.4              0.0

Sum of the work: 7.8 kcal/mol. Energy above the relaxed shape: 8.3 kcal/mol

# C=CCC[C@@H](C#N)P(C)C

atom  x (Å)   y (Å)   z (Å)   dx (Å)  dy (Å)  dz (Å)  Fx (kcal/mol/Å)  Fy (kcal/mol/Å)  Fz (kcal/mol/Å)  work (kcal/mol)
C1    1.737   -2.464  -1.591  -0.040  0.076   0.034   -35.9            -144.7           -11.2            5.0
C2    0.731   -1.892  -2.151  0.001   -0.017  -0.038  -70.5            58.7             -20.0            0.2
C3    0.653   -0.322  -2.193  0.000   0.062   0.024   39.0             -62.0            -51.5            2.5
C4    -0.402  0.153   -1.327  0.027   -0.053  -0.019  -37.9            79.8             40.7             3.0
C5    -0.173  -0.072  0.196   0.001   -0.006  0.016   -9.8             -27.4            -18.9            0.1
C6    1.085   0.484   0.608   -0.012  -0.019  -0.002  -63.6            -29.3            -21.0            -0.7
N7    2.026   0.993   0.963   -0.053  -0.008  -0.010  76.1             38.8             27.6             2.3
P8    -1.622  0.510   1.225   -0.023  -0.019  -0.010  7.9              15.2             17.5             0.3
C9    -1.283  2.337   1.189   0.022   -0.002  -0.016  -37.4            35.8             8.7              0.5
C10   -0.932  0.156   2.954   -0.004  0.010   0.056   16.9             -5.6             -53.5            1.6
H11   2.586   -2.059  -1.305  -0.074  -0.043  -0.022  83.9             54.9             32.8             4.6
H12   1.749   -3.613  -1.520  -0.031  0.005   0.040   -1.3             41.2             -1.3             -0.1
H13   -0.203  -2.457  -2.484  -0.059  -0.028  -0.043  33.2             18.5             10.2             1.5
H14   0.456   -0.090  -3.260  0.028   0.007   -0.014  0.5              7.3              14.3             0.1
H15   1.656   0.082   -1.938  0.035   0.030   0.025   -14.9            -4.2             -1.7             0.3
H16   -1.401  -0.173  -1.586  0.002   0.045   -0.026  -2.3             -13.3            -1.8             0.3
H17   -0.494  1.279   -1.430  -0.002  -0.004  0.043   4.2              -23.0            -1.3             0.0
H18   -0.094  -1.164  0.303   0.023   -0.017  -0.034  -2.5             3.9              7.6              0.2
H19   -0.255  2.557   1.522   0.022   -0.039  0.060   -6.8             -0.2             -10.4            0.4
H20   -1.539  2.807   0.164   0.010   0.062   -0.061  13.8             -17.6            38.4             1.6
H21   -1.983  2.880   1.981   -0.005  0.081   0.052   28.6             -28.5            -37.7            2.2
H22   -1.597  0.479   3.697   0.015   -0.071  0.053   -19.4            17.7             22.0             0.2
H23   -0.935  -0.922  2.989   -0.053  0.011   -0.047  9.5              -9.7             5.6              0.4
H24   0.080   0.586   3.038   0.018   0.012   -0.016  -10.9            -6.5             5.1              0.2

Sum of the work: 26.7 kcal/mol. Energy above the relaxed shape: 26.9 kcal/mol

# C#CC[C@@H]1C=C(SC)C1

atom  x (Å)   y (Å)   z (Å)   dx (Å)  dy (Å)  dz (Å)  Fx (kcal/mol/Å)  Fy (kcal/mol/Å)  Fz (kcal/mol/Å)  work (kcal/mol)
C1    3.059   -1.396  -2.412  -0.049  0.037   -0.027  218.8            -21.4            -80.5            4.7
C2    2.010   -1.345  -1.955  0.041   0.003   0.042   -205.1           12.9             63.7             2.8
C3    0.533   -1.255  -1.499  -0.075  -0.031  -0.020  111.8            53.7             42.5             5.4
C4    0.559   -0.793  -0.019  -0.035  0.009   -0.005  2.4              3.7              -15.1            0.0
C5    -0.760  -0.391  0.538   -0.004  0.017   -0.016  -34.5            7.4              34.3             0.1
C6    -0.384  0.881   0.884   -0.009  0.018   0.097   -4.0             -12.6            -33.4            1.7
S7    -1.179  2.306   1.531   -0.073  0.028   0.075   41.9             -5.6             -9.4             2.0
C8    -2.730  1.611   1.872   -0.002  0.013   0.038   -57.1            20.4             -53.3            0.8
C9    0.999   0.671   0.255   -0.030  -0.002  -0.001  29.8             29.9             -2.5             0.5
H10   4.138   -1.550  -2.779  0.032   -0.036  -0.042  -60.4            11.5             19.2             1.6
H11   0.053   -0.474  -2.006  -0.007  0.010   0.061   -21.3            12.8             -29.2            0.8
H12   0.154   -2.194  -1.541  0.067   -0.019  0.056   -38.1            -59.3            -12.1            1.1
H13   1.134   -1.494  0.555   -0.014  0.032   -0.031  3.6              -10.7            10.2             0.4
H14   -1.687  -0.966  0.742   -0.014  -0.009  0.029   16.5             10.3             -6.2             0.3
H15   -2.676  0.761   2.477   -0.041  -0.012  -0.060  1.5              -23.8            30.3             0.8
H16   -3.334  2.450   2.295   -0.021  0.055   0.012   7.0              -22.2            -2.6             0.7
H17   -3.239  1.264   0.895   -0.023  0.005   -0.027  15.9             15.1             31.9             0.6
H18   1.822   0.847   0.986   -0.004  0.051   -0.002  -9.4             -11.4            -10.3            0.3
H19   1.320   1.240   -0.673  0.050   0.002   -0.029  -19.3            -10.7            22.5             0.8

Sum of the work: 25.2 kcal/mol. Energy above the relaxed shape: 25.7 kcal/mol